Conformers, computed (gas phase, atoms numbered as in the SMILES, hydrogens last, machine-learned potential, ±0.4 kJ/mol)

**O=C(Oc1cncnn1)C1CCCCCC1**

conformer: shape | ΔE (kJ/mol)
- 1: O1-C2-O3-C4 4°; C2-O3-C4-C5 -62°; O1-C2-C10-C11 -102° | 0.00
- 2: O1-C2-O3-C4 -1°; C2-O3-C4-C5 -58°; O1-C2-C10-C11 -15° | 0.50
- 3: O1-C2-O3-C4 1°; C2-O3-C4-C5 -57°; O1-C2-C10-C11 -125° | 3.15
- 4: O1-C2-O3-C4 1°; C2-O3-C4-C5 -57°; O1-C2-C10-C11 -130° | 3.44
- 5: O1-C2-O3-C4 1°; C2-O3-C4-C5 -59°; O1-C2-C10-C11 -123° | 3.75

**OB(O)c1ccc(Oc2ccccc2)s1**

- 1: H16-O1-B2-O3 -1°; O1-B2-O3-H17 177°; O1-B2-C4-C5 172°; C6-C7-O8-C9 -113°; C7-O8-C9-C10 -165° | 0.00
- 2: H16-O1-B2-O3 0°; O1-B2-O3-H17 180°; O1-B2-C4-C5 -179°; C6-C7-O8-C9 135°; C7-O8-C9-C10 -37° | 0.54
- 3: H16-O1-B2-O3 0°; O1-B2-O3-H17 -180°; O1-B2-C4-C5 -179°; C6-C7-O8-C9 -26°; C7-O8-C9-C10 -52° | 1.56
- 4: H16-O1-B2-O3 -175°; O1-B2-O3-H17 -174°; O1-B2-C4-C5 -162°; C6-C7-O8-C9 41°; C7-O8-C9-C10 -146° | 12.59

**O=C[C@H]1C[C@H](NC(=O)[C@@]23CCC[C@H]2CCC3)CC[C@H]1OC(F)(F)F**

- 1: O1-C2-C3-C4 10°; C4-C5-N6-C7 78°; C5-N6-C7-O8 -5°; N6-C7-C9-C10 -14°; C18-C19-O20-C21 -101°; C2 on C3 equatorial; N6 on C5 axial; O20 on C19 axial | 0.00
- 2: O1-C2-C3-C4 6°; C4-C5-N6-C7 -63°; C5-N6-C7-O8 1°; N6-C7-C9-C10 -13°; C18-C19-O20-C21 -109°; C2 on C3 axial; N6 on C5 equatorial; O20 on C19 equatorial | 2.00
- 3: O1-C2-C3-C4 -112°; C4-C5-N6-C7 74°; C5-N6-C7-O8 0°; N6-C7-C9-C10 -17°; C18-C19-O20-C21 -128°; C2 on C3 axial; N6 on C5 equatorial; O20 on C19 equatorial | 4.13
- 4: O1-C2-C3-C4 -109°; C4-C5-N6-C7 156°; C5-N6-C7-O8 -2°; N6-C7-C9-C10 -17°; C18-C19-O20-C21 -130°; C2 on C3 axial; N6 on C5 equatorial; O20 on C19 equatorial | 8.97
- 5: O1-C2-C3-C4 -94°; C4-C5-N6-C7 -61°; C5-N6-C7-O8 1°; N6-C7-C9-C10 158°; C18-C19-O20-C21 -126°; C2 on C3 axial; N6 on C5 equatorial; O20 on C19 equatorial | 9.90

**O=C[C@H]1C[C@H](NC(=O)[C@@]23CCC[C@H]2CCC3)CC[C@@H]1OC(F)(F)F**

- 1: O1-C2-C3-C4 -132°; C4-C5-N6-C7 76°; C5-N6-C7-O8 4°; N6-C7-C9-C10 74°; C18-C19-O20-C21 108°; C2 on C3 axial; N6 on C5 equatorial; O20 on C19 axial | 0.00
- 2: O1-C2-C3-C4 -97°; C4-C5-N6-C7 76°; C5-N6-C7-O8 -5°; N6-C7-C9-C10 156°; C18-C19-O20-C21 94°; C2 on C3 equatorial; N6 on C5 axial; O20 on C19 equatorial | 6.25
- 3: O1-C2-C3-C4 -88°; C4-C5-N6-C7 157°; C5-N6-C7-O8 -1°; N6-C7-C9-C10 149°; C18-C19-O20-C21 96°; C2 on C3 equatorial; N6 on C5 axial; O20 on C19 equatorial | 8.65
- 4: O1-C2-C3-C4 -135°; C4-C5-N6-C7 159°; C5-N6-C7-O8 -4°; N6-C7-C9-C10 -110°; C18-C19-O20-C21 68°; C2 on C3 axial; N6 on C5 equatorial; O20 on C19 axial | 13.95
- 5: O1-C2-C3-C4 98°; C4-C5-N6-C7 160°; C5-N6-C7-O8 1°; N6-C7-C9-C10 150°; C18-C19-O20-C21 -42°; C2 on C3 equatorial; N6 on C5 axial; O20 on C19 equatorial | 15.48